Conformers, computed (isolated molecules, atoms numbered as in the SMILES, hydrogens last, machine-learned potential, ±0.4 kJ/mol)

**c1cncc(CO[C@@]23CCCCC[C@@]24SCCCC[C@H]4OC3)c1**

conformer,shape,energy above the lowest (kJ/mol)
1,C4-C5-C6-O7 176°; C5-C6-O7-C8 170°; C6-O7-C8-C9 59°,0.0
2,C4-C5-C6-O7 -176°; C5-C6-O7-C8 171°; C6-O7-C8-C9 61°,0.2
3,C4-C5-C6-O7 157°; C5-C6-O7-C8 166°; C6-O7-C8-C9 59°,3.1
4,C4-C5-C6-O7 -141°; C5-C6-O7-C8 89°; C6-O7-C8-C9 68°,4.2
5,C4-C5-C6-O7 134°; C5-C6-O7-C8 176°; C6-O7-C8-C9 140°,7.0

**c1cncc(CO[C@@]23CCCCC[C@]24SCCCC[C@H]4OC3)c1**

conformer,shape,energy above the lowest (kJ/mol)
1,C4-C5-C6-O7 139°; C5-C6-O7-C8 146°; C6-O7-C8-C9 55°,0.0
2,C4-C5-C6-O7 -76°; C5-C6-O7-C8 -167°; C6-O7-C8-C9 73°,6.4
3,C4-C5-C6-O7 -164°; C5-C6-O7-C8 106°; C6-O7-C8-C9 68°,6.7
4,C4-C5-C6-O7 -143°; C5-C6-O7-C8 176°; C6-O7-C8-C9 161°,7.3

**c1cncc(CO[C@@H]2CCS[C@@H]3Cc4ncnnc4[C@@H]23)c1**

conformer,shape,energy above the lowest (kJ/mol)
1,C4-C5-C6-O7 127°; C5-C6-O7-C8 -67°; C6-O7-C8-C9 -79°; O7 on C8 equatorial; C13 on C12 equatorial; C19 on C20 equatorial,0.0
2,C4-C5-C6-O7 -121°; C5-C6-O7-C8 66°; C6-O7-C8-C9 -125°; O7 on C8 equatorial; C13 on C12 equatorial; C19 on C20 equatorial,1.2
3,C4-C5-C6-O7 -115°; C5-C6-O7-C8 -171°; C6-O7-C8-C9 -108°; O7 on C8 equatorial; C13 on C12 equatorial; C19 on C20 equatorial,1.6

**c1cncc(CO[C@@H]2CCS[C@@H]3Cc4ncnnc4[C@H]23)c1**

conformer,shape,energy above the lowest (kJ/mol)
1,C4-C5-C6-O7 -117°; C5-C6-O7-C8 -159°; C6-O7-C8-C9 -80°; O7 on C8 axial; C13 on C12 axial; C19 on C20 equatorial,0.0
2,C4-C5-C6-O7 -74°; C5-C6-O7-C8 -85°; C6-O7-C8-C9 -98°; O7 on C8 axial; C13 on C12 axial; C19 on C20 equatorial,0.0
3,C4-C5-C6-O7 63°; C5-C6-O7-C8 67°; C6-O7-C8-C9 -118°; O7 on C8 axial; C13 on C12 axial; C19 on C20 equatorial,2.4
4,C4-C5-C6-O7 57°; C5-C6-O7-C8 67°; C6-O7-C8-C9 -122°; O7 on C8 axial; C13 on C12 axial; C19 on C20 equatorial,2.4
5,C4-C5-C6-O7 -49°; C5-C6-O7-C8 -157°; C6-O7-C8-C9 -125°; O7 on C8 axial; C13 on C12 axial; C19 on C20 equatorial,3.2

**c1cncc(CO[C@@H]2CCS[C@H]3Cc4ncnnc4[C@@H]32)c1**

conformer,shape,energy above the lowest (kJ/mol)
1,C4-C5-C6-O7 126°; C5-C6-O7-C8 -65°; C6-O7-C8-C9 -79°; O7 on C8 axial; C13 on C12 equatorial; C19 on C20 equatorial,0.0
2,C4-C5-C6-O7 58°; C5-C6-O7-C8 67°; C6-O7-C8-C9 -127°; O7 on C8 axial; C13 on C12 equatorial; C19 on C20 equatorial,0.8
3,C4-C5-C6-O7 -116°; C5-C6-O7-C8 68°; C6-O7-C8-C9 -125°; O7 on C8 axial; C13 on C12 equatorial; C19 on C20 equatorial,0.8
4,C4-C5-C6-O7 -114°; C5-C6-O7-C8 69°; C6-O7-C8-C9 -113°; O7 on C8 axial; C13 on C12 equatorial; C19 on C20 equatorial,1.0
5,C4-C5-C6-O7 -104°; C5-C6-O7-C8 -166°; C6-O7-C8-C9 -103°; O7 on C8 axial; C13 on C12 equatorial; C19 on C20 equatorial,1.4

**c1cncc(COCc2cccc3ccccc23)c1**

conformer,shape,energy above the lowest (kJ/mol)
1,C4-C5-C6-O7 124°; C5-C6-O7-C8 -64°; C6-O7-C8-C9 -58°; O7-C8-C9-C10 120°,0.0
2,C4-C5-C6-O7 -133°; C5-C6-O7-C8 74°; C6-O7-C8-C9 -80°; O7-C8-C9-C10 118°,2.1
3,C4-C5-C6-O7 115°; C5-C6-O7-C8 169°; C6-O7-C8-C9 -66°; O7-C8-C9-C10 120°,3.1
4,C4-C5-C6-O7 -140°; C5-C6-O7-C8 -174°; C6-O7-C8-C9 -64°; O7-C8-C9-C10 119°,5.2